Conformers (calculated, gas phase, atoms numbered as in the SMILES, hydrogens last, ±0.4 kJ/mol)

C#C[C@@H](C=C)S/C=C/NC(C)=O:

conformer: shape, relative energy (kJ/mol)
1: C2-C3-C4-C5 9°; C2-C3-S6-C7 -63°; C3-S6-C7-C8 102°; C7-C8-N9-C10 179°; C8-N9-C10-C11 179°, 0.00
2: C2-C3-C4-C5 10°; C2-C3-S6-C7 -57°; C3-S6-C7-C8 -109°; C7-C8-N9-C10 -179°; C8-N9-C10-C11 -177°, 0.15
3: C2-C3-C4-C5 7°; C2-C3-S6-C7 62°; C3-S6-C7-C8 119°; C7-C8-N9-C10 179°; C8-N9-C10-C11 -178°, 3.95
4: C2-C3-C4-C5 -131°; C2-C3-S6-C7 177°; C3-S6-C7-C8 -115°; C7-C8-N9-C10 -178°; C8-N9-C10-C11 177°, 4.11
5: C2-C3-C4-C5 10°; C2-C3-S6-C7 -64°; C3-S6-C7-C8 114°; C7-C8-N9-C10 1°; C8-N9-C10-C11 -179°, 6.50

C#C[C@@H](C=C)S/C=C\NC(C)=O:

1: C2-C3-C4-C5 -131°; C2-C3-S6-C7 173°; C3-S6-C7-C8 -111°; C7-C8-N9-C10 179°; C8-N9-C10-C11 -180°, 0.00
2: C2-C3-C4-C5 -125°; C2-C3-S6-C7 -61°; C3-S6-C7-C8 101°; C7-C8-N9-C10 -178°; C8-N9-C10-C11 175°, 1.54
3: C2-C3-C4-C5 9°; C2-C3-S6-C7 -65°; C3-S6-C7-C8 100°; C7-C8-N9-C10 -178°; C8-N9-C10-C11 -4°, 3.15
4: C2-C3-C4-C5 13°; C2-C3-S6-C7 -59°; C3-S6-C7-C8 -104°; C7-C8-N9-C10 178°; C8-N9-C10-C11 3°, 4.07
5: C2-C3-C4-C5 4°; C2-C3-S6-C7 -63°; C3-S6-C7-C8 -180°; C7-C8-N9-C10 -180°; C8-N9-C10-C11 -179°, 6.69

C#C[C@@H](C=C)S/C=C/[N+](=O)[O-]:

1: C2-C3-C4-C5 5°; C2-C3-S6-C7 -62°; C3-S6-C7-C8 -180°; C7-C8-N9-O10 -180°, 0.00
2: C2-C3-C4-C5 -128°; C2-C3-S6-C7 176°; C3-S6-C7-C8 -171°; C7-C8-N9-O10 -1°, 3.33
3: C2-C3-C4-C5 5°; C2-C3-S6-C7 61°; C3-S6-C7-C8 170°; C7-C8-N9-O10 179°, 4.87
4: C2-C3-C4-C5 -124°; C2-C3-S6-C7 -52°; C3-S6-C7-C8 -164°; C7-C8-N9-O10 179°, 6.43
5: C2-C3-C4-C5 132°; C2-C3-S6-C7 -57°; C3-S6-C7-C8 -171°; C7-C8-N9-O10 0°, 7.72

18
C#C[C@@H](C=C)S/C=C/[N+](=O)[O-] conformer 1, 0.00 kJ/mol
C -2.6535 -1.1579 -0.0246
C -1.7277 -0.9336 -0.7620
C -0.5881 -0.6325 -1.6157
C -0.3891 0.8306 -1.8915
C -1.0978 1.8097 -1.3355
S 0.9542 -1.3626 -0.9274
C 1.0250 -0.5055 0.5711
C 1.9983 -0.6789 1.4660
N 1.9731 0.0786 2.6990
O 2.9011 -0.1304 3.4720
O 1.0561 0.8633 2.9010
H -3.4724 -1.3667 0.6187
H -0.6878 -1.1718 -2.5599
H 0.4177 1.0514 -2.5788
H -1.9023 1.6010 -0.6440
H -0.8861 2.8418 -1.5714
H 0.2338 0.2027 0.7862
H 2.8455 -1.3392 1.3967

18
C#C[C@@H](C=C)S/C=C/[N+](=O)[O-] conformer 2, 3.33 kJ/mol
C -3.1350 1.7435 1.8712
C -2.1633 1.3960 1.2508
C -0.9776 0.9510 0.5284
C 0.2808 1.1710 1.3090
C 1.3369 1.8063 0.8057
S -1.2453 -0.8400 0.1860
C 0.1672 -1.1596 -0.7557
C 0.3721 -2.3047 -1.4084
N 1.6065 -2.4916 -2.1416
O 2.4353 -1.5909 -2.1580
O 1.7307 -3.5696 -2.7108
H -3.9925 2.0622 2.4103
H -0.9207 1.4599 -0.4340
H 0.2915 0.7645 2.3123
H 2.2368 1.9412 1.3865
H 1.3235 2.2145 -0.1965
H 0.9366 -0.3974 -0.7885
H -0.2836 -3.1562 -1.4666

18
C#C[C@@H](C=C)S/C=C/[N+](=O)[O-] conformer 3, 4.87 kJ/mol
C -0.0129 1.2807 -2.2710
C -0.3314 1.1607 -1.1153
C -0.6735 0.9942 0.2885
C -2.0242 1.5293 0.6763
C -2.9113 2.0262 -0.1805
S -0.6700 -0.7826 0.7620
C 0.9851 -1.1665 0.4397
C 1.5506 -2.3187 0.8028
N 2.9299 -2.5774 0.4472
O 3.3846 -3.6517 0.8232
O 3.5522 -1.7360 -0.1870
H 0.2675 1.3884 -3.2897
H 0.0886 1.4731 0.9057
H -2.2434 1.4804 1.7357
H -3.8631 2.3968 0.1689
H -2.7014 2.0786 -1.2394
H 1.5735 -0.4482 -0.1185
H 1.0993 -3.1273 1.3515

18
C#C[C@@H](C=C)S/C=C/[N+](=O)[O-] conformer 4, 6.43 kJ/mol
C -1.9511 -1.5964 -1.3771
C -1.7643 -0.5981 -0.7287
C -1.4793 0.5761 0.0854
C -1.2470 0.2267 1.5263
C -1.9530 0.7570 2.5211
S -0.0638 1.5257 -0.6066
C 1.1084 0.2667 -0.7667
C 2.4079 0.5067 -0.9490
N 3.3142 -0.6039 -1.1523
O 4.4909 -0.3072 -1.3241
O 2.8739 -1.7456 -1.1369
H -2.1304 -2.4684 -1.9564
H -2.3032 1.2870 0.0091
H -0.4597 -0.4918 1.7201
H -2.7437 1.4707 2.3320
H -1.7570 0.4900 3.5485
H 0.7554 -0.7578 -0.7712
H 2.9018 1.4627 -0.9736

C#C[C@@H](C=C)S/C=C\[N+](=O)[O-]:

1: C2-C3-C4-C5 5°; C2-C3-S6-C7 -62°; C3-S6-C7-C8 179°; C7-C8-N9-O10 1°, 0.00
2: C2-C3-C4-C5 5°; C2-C3-S6-C7 62°; C3-S6-C7-C8 179°; C7-C8-N9-O10 -180°, 5.31
3: C2-C3-C4-C5 -127°; C2-C3-S6-C7 176°; C3-S6-C7-C8 -178°; C7-C8-N9-O10 0°, 5.54

18
C#C[C@@H](C=C)S/C=C\[N+](=O)[O-] conformer 1, 0.00 kJ/mol
C 1.8419 1.0433 -2.0801
C 0.6946 0.8421 -1.7716
C -0.6769 0.5746 -1.3635
C -1.1049 -0.8548 -1.5321
C -0.3058 -1.8482 -1.9149
S -0.9789 1.1400 0.3679
C 0.1484 0.1035 1.1537
C 0.4189 0.0345 2.4632
N -0.2492 0.8687 3.4167
O -1.0987 1.6530 2.9945
O 0.0693 0.7464 4.5930
H 2.8475 1.2402 -2.3590
H -1.3519 1.2238 -1.9258
H -2.1423 -1.0443 -1.2865
H -0.6835 -2.8564 -1.9967
H 0.7311 -1.6709 -2.1649
H 0.6998 -0.5644 0.5037
H 1.1404 -0.6311 2.9024

18
C#C[C@@H](C=C)S/C=C\[N+](=O)[O-] conformer 2, 5.31 kJ/mol
C 0.1663 0.7200 -2.6810
C 0.5827 0.6382 -1.5530
C 1.0670 0.5063 -0.1877
C 1.6352 1.7695 0.3982
C 1.6202 2.9558 -0.2026
S -0.2812 -0.0193 0.9564
C -0.6385 -1.5400 0.2302
C -1.5432 -2.4435 0.6305
N -2.3595 -2.2294 1.7873
O -3.1589 -3.1087 2.0837
O -2.2055 -1.1778 2.4079
H -0.2009 0.7998 -3.6743
H 1.8290 -0.2747 -0.1468
H 2.0642 1.6554 1.3861
H 2.0441 3.8221 0.2826
H 1.1905 3.0823 -1.1862
H -0.0776 -1.7782 -0.6646
H -1.7340 -3.3778 0.1333

18
C#C[C@@H](C=C)S/C=C\[N+](=O)[O-] conformer 3, 5.54 kJ/mol
C 3.0207 -0.6730 2.2123
C 2.1058 -0.7298 1.4312
C 0.9770 -0.7647 0.5083
C -0.2070 -1.4682 1.0952
C -0.8268 -2.4765 0.4846
S 0.6024 1.0058 0.1316
C -0.6495 0.7455 -1.0212
C -1.3346 1.6691 -1.7089
N -1.0853 3.0699 -1.5452
O -0.2191 3.4055 -0.7379
O -1.7533 3.8434 -2.2203
H 3.8333 -0.6321 2.8945
H 1.2811 -1.2461 -0.4221
H -0.5491 -1.0966 2.0530
H -1.6853 -2.9570 0.9294
H -0.4794 -2.8560 -0.4678
H -0.9205 -0.2882 -1.1961
H -2.1104 1.4487 -2.4203